Tautomeric equilibria (computed, isolated molecules, 298.15 K, from a machine-learned potential, ±0.5 kcal/mol):

tautomer A,tautomer B,ΔH (A to B) (kcal/mol),ΔG (A to B) (kcal/mol),B at equilibrium (%)
COC(=O)COC(=O)CSC,COC(O)=COC(O)=CSC,48.1,48.1,<1
COC(=O)COC(=O)CSC,COC(O)=COC(=O)CSC,28.4,27.9,<1
COC(=O)COC(=O)CSC,COC(=O)COC(O)=CSC,27.1,26.4,<1